Enthalpies of isomers (calculated, isolated molecules, 298.15 K)

C14H24N2O5S2 (±0.04 eV)

| isomer | relative enthalpy (eV) |
| --- | --- |
| CCOCN(C)[C@@H](C(C)=O)[C@](C)(OC)c1scnc1S(C)(=O)=O | 1.494 |
| CC(=O)[C@@H]1C[C@](C(C)=O)(S(=O)(=O)NC2(S)CCNCC2)CCO1 | 0.182 |
| NC(=O)[C@@H]1C[C@@H](S(=O)(=O)[C@@H]2CCOC[C@H]3OCCC[C@@H]23)SCN1 | 0.000 |

C8H9NO2 (±0.02 eV)

| isomer | relative enthalpy (eV) |
| --- | --- |
| COc1cc(N)ccc1C=O | 0.848 |
| CC(=O)Oc1ccccc1N | 0.000 |

C14H17F3O5 (±0.014 eV)

| isomer | relative enthalpy (eV) |
| --- | --- |
| C#C[C@@]1(CC)CO[C@@H](C(F)(F)F)[C@@H](C(=O)OC)[C@H]1C(=O)OC | 0.305 |
| C#C[C@@]1(CC)CO[C@H](C(F)(F)F)[C@@H](C(=O)OC)[C@H]1C(=O)OC | 0.045 |
| C#C[C@@]1(CC)CO[C@@H](C(F)(F)F)[C@H](C(=O)OC)[C@H]1C(=O)OC | 0.026 |
| C#C[C@@]1(CC)CO[C@@H](C(F)(F)F)[C@H](C(=O)OC)[C@@H]1C(=O)OC | 0.000 |

C10H12O4 (±0.03 eV)

| isomer | relative enthalpy (eV) |
| --- | --- |
| COOc1cccc(COC(C)=O)c1 | 2.487 |
| C#CCCC(=O)OC(=O)CCC(C)=O | 1.022 |
| C=C[C@@H](OC(=O)CCO)c1ccco1 | 1.016 |
| COCC(=O)OCOc1ccccc1 | 0.647 |
| CC(=O)C[C@@H](OC(C)=O)c1ccco1 | 0.111 |
| O=C(O)C/C=C/C=C/C=C/CC(=O)O | 0.000 |

C11H18O3 (±0.01 eV)

| isomer | relative enthalpy (eV) |
| --- | --- |
| C=C(CO/C=C/CC(=O)O)C(C)(C)C | 0.014 |
| C=C(CO/C=C\CC(=O)O)C(C)(C)C | 0.000 |

C12H22Si (±0.01 eV)

| isomer | relative enthalpy (eV) |
| --- | --- |
| C[Si](C)(C)/C(=C\C1CCC1)C1CC1 | 0.002 |
| C[Si](C)(C)/C(=C/C1CCC1)C1CC1 | 0.000 |

C6H11NO3 (±0.009 eV)

| isomer | relative enthalpy (eV) |
| --- | --- |
| C1COC[C@@H]2OCO[C@H]2N1 | 0.216 |
| C1COC[C@@H]2OCO[C@@H]2N1 | 0.000 |

C15H15NS (±0.012 eV)

| isomer | relative enthalpy (eV) |
| --- | --- |
| Nc1ccc(/C(=C\c2cccs2)C2CC2)cc1 | 0.032 |
| Nc1ccc(/C(=C/c2cccs2)C2CC2)cc1 | 0.000 |